**Isomers (calculated, isolated molecules, 298.15 K)**

**C5H9P (±1.2 kJ/mol)**

isomer: relative enthalpy (kJ/mol)
C=CC/C=C/P: 28.1
C=C(C)/C=C/P: 0.0
P/C=C/C1CC1: 52.2

**C13H14FNO2 (±1.1 kJ/mol)**

C[C@@]1(Cc2ccccc2C=O)[C@@H](F)[C@@H]1/C=N\O: 0.0
C[C@@]1(Cc2ccccc2C=O)[C@@H](F)[C@@H]1/C=N/O: 1.1
C[C@@]1(Cc2ccccc2C=O)[C@H](F)[C@H]1/C=N\O: 1.5
C[C@@]1(Cc2ccccc2C=O)[C@H](F)[C@H]1/C=N/O: 1.4

**C11H22N2O2 (±1 kJ/mol)**

COC(=O)[C@@H]1CCCCC[C@@H](N(C)C)N1: 0.0
COC(=O)[C@@H]1CCCCC[C@H](N(C)C)N1: 8.9

**C14H24 (±3 kJ/mol)**

C1CC[C@@H]2CCC[C@@H]3CC[C@@H]3[C@H]2CC1: 90.4
C1CCC[C@@H]2[C@@H](CC1)C[C@H]1CCC[C@H]12: 28.6
C=C[C@H](C[C@H](C=C)C(=C)C)C(C)(C)C: 183.8
C=C[C@@H](C[C@H](C=C)C1CCC1)C(C)C: 213.6
C1C[C@@H]2CCC[C@@H]2C[C@@H]2CCC[C@H]2C1: 26.1
C1CC[C@@H]2C[C@@H]3CCC[C@H]3C[C@H]2CC1: 0.0
C1CC[C@@H]2CCC[C@@H]3CCC[C@]23CC1: 9.9
C1CC[C@@H]2C[C@H]3CC[C@@H]3CCC[C@H]2C1: 75.9